Electron affinities of radicals (calculated, gas phase, 298.15 K, from a machine-learned potential, ±0.02 eV)

{"radical": "[CH2]C(=O)NC1CCC1", "anion": "[CH2-]C(=O)NC1CCC1", "electron_affinity_ev": 1.559}
{"radical": "CC(=O)CC1CC[C]1S(C)=O", "anion": "CC(=O)CC1CC[C-]1S(C)=O", "electron_affinity_ev": 1.742}
{"radical": "[CH2]C(=O)NC1CCC1F", "anion": "[CH2-]C(=O)NC1CCC1F", "electron_affinity_ev": 1.791}
{"radical": "[CH2]S(=O)C1CCC1CC(C)=O", "anion": "[CH2-]S(=O)C1CCC1CC(C)=O", "electron_affinity_ev": 1.888}
{"radical": "CC(=O)[CH]C1CCC1S(C)=O", "anion": "CC(=O)[CH-]C1CCC1S(C)=O", "electron_affinity_ev": 2.295}
{"radical": "[CH2]C(=O)CC1CCC1S(C)=O", "anion": "[CH2-]C(=O)CC1CCC1S(C)=O", "electron_affinity_ev": 2.305}
{"radical": "CC(=O)[N]C1CCC1", "anion": "CC(=O)[N-]C1CCC1", "electron_affinity_ev": 2.660}
{"radical": "CC(=O)[N]C1CCC1F", "anion": "CC(=O)[N-]C1CCC1F", "electron_affinity_ev": 2.884}